Computed bonds broken and formed (gas phase, 298.15 K, bond dissociation enthalpies in kJ/mol, machine-learned potential, ±3 kJ/mol)

CSc1cc(C=O)cc(C(F)(F)F)c1 + ClCl → CSc1cc(C=O)cc(C(F)(F)F)c1Cl + Cl
Broken: C-H in CSc1cc(C=O)cc(C(F)(F)F)c1 478, Cl-Cl in ClCl 242
Formed: C-Cl in CSc1cc(C=O)cc(C(F)(F)F)c1Cl 385, H-Cl in Cl 431
ΔH = 720 - 816 = -96 kJ/mol